Calculated positions (Å) and forces (eV/Å, ±0.009), distorted molecules. Atoms in the order of the SMILES, hydrogens last

# C#C[C@@H](CS(C)(=O)=O)N=O

Energy above the relaxed shape: 0.566 eV

atom,x (Å),y (Å),z (Å),Fx (eV/Å),Fy (eV/Å),Fz (eV/Å)
C1,1.693,-1.431,1.629,-0.023,0.029,-0.007
C2,0.953,-0.499,1.439,0.009,-0.013,0.006
C3,0.017,0.600,1.252,0.004,-0.014,-0.032
C4,-1.026,0.370,0.176,-0.161,0.097,-0.006
S5,-0.430,0.682,-1.474,0.838,-0.389,0.541
C6,0.635,-0.742,-1.816,-7.152,0.363,-6.430
O7,0.441,1.820,-1.406,-0.072,0.204,-0.045
O8,-1.580,0.699,-2.327,0.299,-0.307,-0.063
N9,-0.600,0.859,2.638,0.018,0.000,0.012
O10,-1.795,0.862,2.642,-0.022,0.003,0.011
H11,2.358,-2.242,1.793,0.006,-0.011,0.004
H12,0.566,1.523,1.047,0.009,0.007,0.003
H13,-1.457,-0.629,0.210,0.012,0.003,-0.008
H14,-1.837,1.092,0.285,-0.005,-0.006,0.039
H15,1.366,-0.829,-1.206,4.826,-0.554,4.022
H16,0.895,-0.534,-2.907,0.163,-0.264,1.492
H17,-0.101,-1.610,-1.889,1.248,0.852,0.462

# [SiH3]C[SiH2]S

Energy above the relaxed shape: 0.407 eV

atom,x (Å),y (Å),z (Å),Fx (eV/Å),Fy (eV/Å),Fz (eV/Å)
Si1,-0.044,-1.609,0.419,-1.460,-1.068,-1.599
C2,0.750,-0.254,-0.516,0.963,1.913,-0.213
Si3,-0.276,1.397,-0.580,2.177,-0.961,0.197
S4,-0.272,2.305,1.315,-1.104,-1.194,0.962
H5,-1.286,-2.121,-0.458,1.213,0.533,1.083
H6,-0.508,-1.193,1.731,-0.158,0.176,0.378
H7,0.876,-2.730,0.557,0.172,-0.307,0.162
H8,0.996,-0.501,-1.560,-0.368,-0.273,0.197
H9,1.762,-0.024,-0.077,-0.963,-0.051,-0.137
H10,-1.534,1.030,-1.129,-1.095,0.008,-0.339
H11,0.442,2.421,-1.355,-0.120,-0.046,-0.286
H12,-0.953,1.201,1.875,0.744,1.269,-0.405